## Bonds broken and formed (computed, isolated molecules, 298.15 K, bond dissociation enthalpies in kJ/mol, from a machine-learned potential, ±2 kJ/mol)

C=C(COC=CCC)S(C)(=O)=O + C -> CS(C)(=O)=O + C=CCOC=CCC; broken S-C in C=C(COC=CCC)S(C)(=O)=O 336.4, C-H in C 438.0; formed S-C in CS(C)(=O)=O 302.3, C-H in C=CCOC=CCC 457.4; ΔH 774.4 - 759.7 = 14.7 kJ/mol